**Enthalpies of homolysis (calculated, isolated molecules, 298.15 K, ±0.4 kcal/mol)**

CC#CCCN:

bond	radicals formed	enthalpy of homolysis (kcal/mol)
C-C	[C]#CC + [CH2]CN	125.3
C-C	methyl radical, [CH3] + [C]#CCCN	125.0
N-H	CC#CCC[NH] + hydrogen atom, [H]	100.5
C-H	CC#CC[CH]N + hydrogen atom, [H]	92.6
C-H	[CH2]C#CCCN + hydrogen atom, [H]	90.8
C-H	CC#C[CH]CN + hydrogen atom, [H]	89.6
C-N	[CH2]CC#CC + amino radical, [NH2]	87.2
C-C	[CH2]C#CC + [CH2]N	71.7

CC#CCCS(C)=O:

bond	radicals formed	enthalpy of homolysis (kcal/mol)
C-C	methyl radical, [CH3] + [C]#CCCS(C)=O	125.8
C-C	[C]#CC + [CH2]CS(C)=O	122.5
C-H	[CH2]S(=O)CCC#CC + hydrogen atom, [H]	101.2
C-H	CC#CC[CH]S(C)=O + hydrogen atom, [H]	99.5
C-H	[CH2]C#CCCS(C)=O + hydrogen atom, [H]	91.1
C-H	CC#C[CH]CS(C)=O + hydrogen atom, [H]	87.4
C-C	[CH2]C#CC + [CH2]S(C)=O	78.0
C-S	[CH2]CC#CC + C[S]=O	54.8
C-S	CC#CCC[S]=O + methyl radical, [CH3]	54.3

CC(=O)CCBr:

bond	radicals formed	enthalpy of homolysis (kcal/mol)
C-H	CC(=O)C[CH]Br + hydrogen atom, [H]	99.2
C-H	[CH2]C(=O)CCBr + hydrogen atom, [H]	96.4
C-H	CC(=O)[CH]CBr + hydrogen atom, [H]	91.7
C-C	methyl radical, [CH3] + O=[C]CCBr	85.2
C-C	[CH2]C(C)=O + [CH2]Br	84.1
C-C	acetyl radical, C[C]=O + [CH2]CBr	81.2
C-Br	[CH2]CC(C)=O + bromine atom, [Br]	70.7

CC(=O)CCC=O:

bond	radicals formed	enthalpy of homolysis (kcal/mol)
C-H	[CH2]C(=O)CCC=O + hydrogen atom, [H]	96.8
C-H	CC(=O)[CH]CC=O + hydrogen atom, [H]	93.6
C-H	CC(=O)C[CH]C=O + hydrogen atom, [H]	92.3
C-H	CC(=O)CC[C]=O + hydrogen atom, [H]	90.3
C-C	methyl radical, [CH3] + O=[C]CCC=O	86.1
C-C	[CH2]CC(C)=O + formyl radical, [CH]=O	85.2
C-C	acetyl radical, C[C]=O + [CH2]CC=O	85.0
C-C	[CH2]C(C)=O + [CH2]C=O	79.0